Calculated bonds broken and formed (gas phase, 298.15 K, bond dissociation enthalpies in kcal/mol, ±0.5 kcal/mol)

COC(=O)C=O + CCl -> CC=O + COC(=O)Cl
Broken: C-C in COC(=O)C=O 78.8, C-Cl in CCl 83.6
Formed: C-C in CC=O 84.4, C-Cl in COC(=O)Cl 86.0
ΔH = 162.4 - 170.4 = -8.0 kcal/mol